**Conformers, calculated (gas phase, atoms numbered as in the SMILES, hydrogens last, ±0.4 kJ/mol)**

CC/C=C/C=C/C=C/OC

conformer: shape, energy above the lowest (kJ/mol)
- 1: C1-C2-C3-C4 118°; C3-C4-C5-C6 180°; C5-C6-C7-C8 180°; C7-C8-O9-C10 0°, 0.00
- 2: C1-C2-C3-C4 118°; C3-C4-C5-C6 179°; C5-C6-C7-C8 179°; C7-C8-O9-C10 171°, 8.15
- 3: C1-C2-C3-C4 121°; C3-C4-C5-C6 -179°; C5-C6-C7-C8 35°; C7-C8-O9-C10 2°, 13.10
- 4: C1-C2-C3-C4 119°; C3-C4-C5-C6 -31°; C5-C6-C7-C8 179°; C7-C8-O9-C10 0°, 13.12
- 5: C1-C2-C3-C4 119°; C3-C4-C5-C6 31°; C5-C6-C7-C8 -179°; C7-C8-O9-C10 -1°, 13.22

CC/C=C/C=C\C=C/OC

- 1: C1-C2-C3-C4 117°; C3-C4-C5-C6 179°; C5-C6-C7-C8 179°; C7-C8-O9-C10 172°, 0.00
- 2: C1-C2-C3-C4 0°; C3-C4-C5-C6 -179°; C5-C6-C7-C8 -180°; C7-C8-O9-C10 -171°, 0.48
- 3: C1-C2-C3-C4 120°; C3-C4-C5-C6 41°; C5-C6-C7-C8 -174°; C7-C8-O9-C10 -169°, 12.95
- 4: C1-C2-C3-C4 -118°; C3-C4-C5-C6 40°; C5-C6-C7-C8 -174°; C7-C8-O9-C10 -168°, 13.15